## Computed acidities of CCC(CSC)C(=O)NCN (isolated molecules, 298.15 K, from a machine-learned potential, ±2 kJ/mol)

ion formed: atom | deprotonation enthalpy (kJ/mol)
- CCC(CSC)C(=O)[N-]CN: N | 1473
- CC[C-](CSC)C(=O)NCN: C | 1526
- CCC(CSC)C(=O)NC[NH-]: N | 1590